**Proton affinities (computed, isolated molecules, 298.15 K, ±1.8 kJ/mol)**

OC(Cl)C(F)(F)F

| ion formed | atom | proton affinity (kJ/mol) |
| --- | --- | --- |
| [OH2+]C(Cl)C(F)(F)F | O | 669.1 |

OC(Cl)C1CC1

| ion formed | atom | proton affinity (kJ/mol) |
| --- | --- | --- |
| [OH2+]C(Cl)C1CC1 | O | 757.4 |

OC(Cl)C1CCC1

| ion formed | atom | proton affinity (kJ/mol) |
| --- | --- | --- |
| [OH2+]C(Cl)C1CCC1 | O | 751.6 |

OC(Cl)C1CO1

| ion formed | atom | proton affinity (kJ/mol) |
| --- | --- | --- |
| OC(Cl)C1C[OH+]1 | O | 785.5 |

OC(Cl)OC(F)(F)F

| ion formed | atom | proton affinity (kJ/mol) |
| --- | --- | --- |
| [OH2+]C(Cl)OC(F)(F)F | O | 680.9 |

OC([SiH3])Cl

| ion formed | atom | proton affinity (kJ/mol) |
| --- | --- | --- |
| [OH2+]C([SiH3])Cl | O | 732.8 |

C=C(C)C(O)S

| ion formed | atom | proton affinity (kJ/mol) |
| --- | --- | --- |
| C=C(C)C([OH2+])S | O | 777.0 |

CC(=O)NC(O)S

| ion formed | atom | proton affinity (kJ/mol) |
| --- | --- | --- |
| CC(=[OH+])NC(O)S | O | 880.4 |

CC(C)C(O)S

| ion formed | atom | proton affinity (kJ/mol) |
| --- | --- | --- |
| CC(C)C(O)[SH2+] | S | 800.9 |
| CC(C)C([OH2+])S | O | 789.4 |

CCC(O)S

| ion formed | atom | proton affinity (kJ/mol) |
| --- | --- | --- |
| CCC(O)[SH2+] | S | 793.1 |
| CCC([OH2+])S | O | 782.8 |

CN(C)C(O)S

| ion formed | atom | proton affinity (kJ/mol) |
| --- | --- | --- |
| C[NH+](C)C(O)S | N | 927.9 |